**Calculated isomers (gas phase, 298.15 K)**

**C9H13NO3S (±0.2 kcal/mol)**

isomer                                     ΔH relative to the lowest isomer listed (kcal/mol)
CCO[C@@H]1CO[C@H]2O[C@@H](C#N)S[C@@H]2C1   3.1
CCO[C@@H]1CO[C@@H]2O[C@@H](C#N)S[C@@H]2C1  1.7
CCO[C@@H]1CO[C@@H]2O[C@H](C#N)S[C@H]2C1    3.0
CCO[C@@H]1CO[C@@H]2O[C@H](C#N)S[C@@H]2C1   0.0

**C12H12O4S (±0.3 kcal/mol)**

isomer                              ΔH relative to the lowest isomer listed (kcal/mol)
C=C/C=C(\C(=O)Oc1ccccc1)S(C)(=O)=O  0.0
C=C/C=C(/C(=O)Oc1ccccc1)S(C)(=O)=O  1.9

**C18H19NOS2 (±0.3 kcal/mol)**

isomer                                      ΔH relative to the lowest isomer listed (kcal/mol)
c1cncc(OCc2cccc3c2SC[C@@H]2CSCC[C@H]32)c1   0.0
c1cncc(OCc2cccc3c2SC[C@@H]2CSCC[C@@H]32)c1  1.0

**C8H15F (±0.19 kcal/mol)**

isomer                   ΔH relative to the lowest isomer listed (kcal/mol)
CC[C@@H]1CC[C@@H](CF)C1  0.0
CC[C@@H]1CC[C@H](CF)C1   0.2

**C16H22N2O3S (±0.3 kcal/mol)**

isomer                                         ΔH relative to the lowest isomer listed (kcal/mol)
O=S(=O)(Nc1cccc2c1NCC2)[C@@]12CCCO[C@H]1CCC2   1.6
O=S(=O)(Nc1cccc2c1NCC2)[C@@]12CCCO[C@@H]1CCC2  0.0

**C8H17F3N6O3Si (±0.3 kcal/mol)**

isomer                                                ΔH relative to the lowest isomer listed (kcal/mol)
CO[C@@](O)([C@](N)(OC(F)(F)F)n1nnc(N)n1)[Si](C)(C)C   0.7
CO[C@@](O)([C@@](N)(OC(F)(F)F)n1nnc(N)n1)[Si](C)(C)C  0.0

**C9H11NS (±0.5 kcal/mol)**

isomer                                 ΔH relative to the lowest isomer listed (kcal/mol)
N/C(=C\c1cccs1)C1CC1                   17.3
C=CC[C@@H]1CN1c1cccs1                  37.9
CS[N@@]1C[C@@H]1c1ccccc1               23.7
N/C=C\[C@@H]1C[C@H]1c1cccs1            21.3
NC[C@@H]1[C@@H]2[C@H](c3cccs3)[C@H]12  47.8
N[C@@H]1CCC=C1c1cccs1                  0.0
CS[C@@H]1C[C@@H]1c1ccncc1              11.9
S[C@@H]1CC[C@H]1c1ccncc1               7.1
C=CC[N@@]1C[C@@H]1c1cccs1              37.0
S[N@@]1C[C@@H]1Cc1ccccc1               24.7
N/C=C(/c1cccs1)C1CC1                   19.4
Cc1ccc([C@@H]2C[N@@]2S)cc1             22.4

**C10H21N4O2P3 (±0.3 kcal/mol)**

isomer                                     ΔH relative to the lowest isomer listed (kcal/mol)
CP(C)CC(=O)[C@@H](NN)[P@](C)c1nonc1P(C)C   0.0
CP(C)CC(=O)[C@@H](NN)[P@@](C)c1nonc1P(C)C  1.0